# Tautomers (calculated, gas phase, 298.15 K, ±2 kJ/mol)

{"tautomer_a": "CC(=O)CN(C)C(=O)CC(C)C", "tautomer_b": "CC(O)=CN(C)C(=O)CC(C)C", "delta_h_a_to_b_kj_per_mol": 27.5, "delta_g_a_to_b_kj_per_mol": 31.6, "b_at_equilibrium": "<1"}
{"tautomer_a": "CC(=O)CN(C)C(=O)CC(C)C", "tautomer_b": "CC(=O)CN(C)C(O)=CC(C)C", "delta_h_a_to_b_kj_per_mol": 100.9, "delta_g_a_to_b_kj_per_mol": 103.2, "b_at_equilibrium": "<1"}
{"tautomer_a": "CC(=O)CN(C)C(=O)CC(C)C", "tautomer_b": "C=C(O)CN(C)C(O)=CC(C)C", "delta_h_a_to_b_kj_per_mol": 148.0, "delta_g_a_to_b_kj_per_mol": 151.1, "b_at_equilibrium": "<1"}
{"tautomer_a": "CC(=O)CN(C)C(=O)CC(C)C", "tautomer_b": "CC(O)=CN(C)C(O)=CC(C)C", "delta_h_a_to_b_kj_per_mol": 128.7, "delta_g_a_to_b_kj_per_mol": 130.7, "b_at_equilibrium": "<1"}
{"tautomer_a": "C#CCC(=O)OC(C)Cc1ccc(OC)cc1", "tautomer_b": "C#CC=C(O)OC(C)Cc1ccc(OC)cc1", "delta_h_a_to_b_kj_per_mol": 72.6, "delta_g_a_to_b_kj_per_mol": 73.5, "b_at_equilibrium": "<1"}